# Computed bond lengths and angles (isolated molecules, atoms numbered as in the SMILES, hydrogens last)

## O=C(OC[C@]12CCCC[C@@H]1CC2)c1nc[nH]n1

bond: length (Å)
O1=C2: 1.203
C2-O3: 1.332
O3-C4: 1.442
C4-C5: 1.518
C5-C6: 1.518
C6-C7: 1.543
C7-C8: 1.542
C8-C9: 1.543
C9-C10: 1.510
C10-C11: 1.543
C11-C12: 1.561
C2-C13: 1.487
C13:N14: 1.363
N14:C15: 1.314
C15:N16: 1.346
N16:N17: 1.342
C10-C5: 1.534
N17:C13: 1.324
C12-C5: 1.553
C4-H18: 1.089
C4-H19: 1.087
C6-H20: 1.093
C6-H21: 1.091
C7-H22: 1.091
C7-H23: 1.092
C8-H24: 1.091
C8-H25: 1.094
C9-H26: 1.091
C9-H27: 1.092
C10-H28: 1.097
C11-H29: 1.088
C11-H30: 1.088
C12-H31: 1.088
C12-H32: 1.090
C15-H33: 1.076
N16-H34: 1.004

angle: value (degrees)
O1-C2-O3: 125.2
O1-C2-C13: 123.9
O3-C2-C13: 110.9
C2-O3-C4: 114.8
O3-C4-C5: 106.1
C4-C5-C6: 110.9
C4-C5-C10: 112.6
C4-C5-C12: 108.1
C6-C5-C10: 109.4
C6-C5-C12: 126.9
C10-C5-C12: 86.5
C5-C6-C7: 107.6
C6-C7-C8: 115.3
C7-C8-C9: 115.1

## O=C(OCC1CC1)c1ccco1

bond: length (Å)
O1=C2: 1.204
C2-O3: 1.343
O3-C4: 1.443
C4-C5: 1.493
C5-C6: 1.502
C6-C7: 1.502
C2-C8: 1.466
C8:C9: 1.361
C9:C10: 1.425
C10:C11: 1.359
C11:O12: 1.352
C7-C5: 1.504
O12:C8: 1.358
C4-H13: 1.088
C4-H14: 1.087
C5-H15: 1.081
C6-H16: 1.079
C6-H17: 1.079
C7-H18: 1.079
C7-H19: 1.080
C9-H20: 1.074
C10-H21: 1.075
C11-H22: 1.074

angle: value (degrees)
O1-C2-O3: 125.4
O1-C2-C8: 124.6
O3-C2-C8: 109.9
C2-O3-C4: 116.0
O3-C4-C5: 111.1
C4-C5-C6: 119.2
C4-C5-C7: 117.9
C6-C5-C7: 60.0
C5-C6-C7: 60.1
C6-C7-C5: 60.0
C2-C8-C9: 132.6
C2-C8-O12: 116.7
C9-C8-O12: 110.6
C8-C9-C10: 106.0

## O=C(OC/C=C\c1ncccn1)c1nnns1

bond: length (Å)
O1=C2: 1.206
C2-O3: 1.320
O3-C4: 1.449
C4-C5: 1.492
C5=C6: 1.339
C6-C7: 1.463
C7:N8: 1.341
N8:C9: 1.332
C9:C10: 1.386
C10:C11: 1.388
C11:N12: 1.331
C2-C13: 1.489
C13:N14: 1.308
N14:N15: 1.353
N15:N16: 1.284
N16:S17: 1.668
N12:C7: 1.342
S17:C13: 1.693
C4-H18: 1.088
C4-H19: 1.088
C5-H20: 1.082
C6-H21: 1.080
C9-H22: 1.082
C10-H23: 1.079
C11-H24: 1.082

angle: value (degrees)
O1-C2-O3: 126.4
O1-C2-C13: 121.3
O3-C2-C13: 112.3
C2-O3-C4: 114.5
O3-C4-C5: 105.7
C4-C5-C6: 127.0
C5-C6-C7: 126.2
C6-C7-N8: 118.5
C6-C7-N12: 115.8
N8-C7-N12: 125.8
C7-N8-C9: 116.5
N8-C9-C10: 122.4
C9-C10-C11: 116.4
C10-C11-N12: 122.5